## Calculated bonds broken and formed (isolated molecules, 298.15 K, bond dissociation enthalpies in kJ/mol, ±2 kJ/mol)

O=C(CCO)OCO + ClCl (chlorine) -> Cl (hydrogen chloride) + O=C(CC(O)Cl)OCO: ΔH -147.5 kJ/mol
  broken: H-C in O=C(CCO)OCO 395.6, Cl-Cl in ClCl (chlorine) 242.0
  formed: H-Cl in Cl (hydrogen chloride) 431.1, C-Cl in O=C(CC(O)Cl)OCO 354.0

C#CCC(C)N + BrBr (bromine) -> C#CCC(N)CBr + Br (hydrogen bromide): ΔH -45.6 kJ/mol
  broken: C-H in C#CCC(C)N 428.0, Br-Br in BrBr (bromine) 192.5
  formed: C-Br in C#CCC(N)CBr 301.4, H-Br in Br (hydrogen bromide) 364.7